Computed bonds broken and formed (gas phase, 298.15 K, bond dissociation enthalpies in kJ/mol, machine-learned potential, ±2 kJ/mol)

C=CC1CCCS1 + Br (hydrogen bromide) → C=CBr + C1CCSC1
Broken: C-C in C=CC1CCCS1 387.6, Br-H in Br (hydrogen bromide) 364.7
Formed: C-Br in C=CBr 333.9, C-H in C1CCSC1 381.7
ΔH = 752.3 - 715.6 = 36.7 kJ/mol

CSc1nc(C)c[nH]1 + N (ammonia) → CN (methylamine) + CSc1ncc[nH]1
Broken: C-C in CSc1nc(C)c[nH]1 459.4, N-H in N (ammonia) 448.6
Formed: C-N in CN (methylamine) 352.4, C-H in CSc1ncc[nH]1 492.4
ΔH = 908.0 - 844.8 = 63.2 kJ/mol